Calculated electron affinities of radicals (gas phase, 298.15 K, ±2 kJ/mol)

radical: anion, electron affinity (kJ/mol)
[NH]CC1CC1C=O: [NH-]CC1CC1C=O, 116
[CH2]C(=O)NC(C)(C)CC1CC1: [CH2-]C(=O)NC(C)(C)CC1CC1, 155
NCC1C[C]1C=O: NCC1C[C-]1C=O, 184
[CH2]S(=O)C1CCC1=O: [CH2-]S(=O)C1CCC1=O, 199
[CH2]C(=O)NC1Cc2cncc(SC)c21: [CH2-]C(=O)NC1Cc2cncc(SC)c21, 201
C=CCOc1ccc([O])c(F)c1: C=CCOc1ccc([O-])c(F)c1, 212
CSCC#C[CH]C(=O)O: CSCC#C[CH-]C(=O)O, 212
[CH2]C(=O)c1ccc(O)nn1: [CH2-]C(=O)c1ccc(O)nn1, 214
CS(=O)C1C[CH]C1=O: CS(=O)C1C[CH-]C1=O, 245
CS(=O)[C]1CCC1=O: CS(=O)[C-]1CCC1=O, 252
CC(=O)[N]C(C)(C)CC1CC1: CC(=O)[N-]C(C)(C)CC1CC1, 264
CSc1cncc2c1C([N]C(C)=O)C2: CSc1cncc2c1C([N-]C(C)=O)C2, 313
CC(=O)c1ccc([O])nn1: CC(=O)c1ccc([O-])nn1, 350
CSCC#CCC([O])=O: CSCC#CCC(=O)[O-], 367